Geometry and vibrations of Nc1ccc(C2CC2)nn1, C7H9N3 (computed, isolated molecules, Å, at the energy minimum):

Vibrational wavenumbers, cm⁻¹: 52, 106, 172, 240, 327, 348, 371, 424, 451, 538, 553, 639, 652, 740, 784, 801, 831, 845, 856, 926, 929, 986, 1050, 1056, 1070, 1090, 1122, 1129, 1134, 1190, 1212, 1221, 1254, 1328, 1379, 1444, 1460, 1495, 1505, 1607, 1634, 1660, 3148, 3150, 3175, 3186, 3202, 3240, 3252, 3566, 3680
Zero-point energy: 408.0 kJ/mol
Entropy at 298.15 K (vibrations below 60 cm^-1 counted as 60): 381.9 J/(mol K)
Rotational constants (GHz): 4.102, 0.811, 0.715

19
C7H9N3
N 2.4404 0.5318 -2.7233
C 1.4335 0.3531 -1.7913
C 0.1139 0.7559 -2.0558
C -0.7992 0.5928 -1.0505
C -0.3581 0.0521 0.1686
C -1.2914 -0.1449 1.3005
C -1.1114 -1.3379 2.2069
C -0.7900 0.0305 2.7123
N 0.9062 -0.3050 0.3532
N 1.8020 -0.1657 -0.6257
H 3.2731 0.0127 -2.4948
H 2.1621 0.4347 -3.6843
H -0.1539 1.1819 -3.0126
H -1.8347 0.8759 -1.1776
H -2.3074 0.1661 1.1028
H -2.0037 -1.8251 2.5692
H -0.2765 -1.9799 1.9713
H -1.4600 0.4880 3.4237
H 0.2550 0.2831 2.8075